Gate cut from gold, Au56, computed:

Root-mean-square spreads of the atoms along three axes (Å): as cut 7.9 × 3.7 × 1.0, relaxed 5.4 × 2.7 × 1.5

Energy released: 26.0 eV, error not measured

As cut (Å):
Au (-12.14, 0.00, 8.08); Au (-12.16, 2.02, 6.09); Au (-12.12, 2.04, 10.11); Au (-10.12, -0.03, 6.07); Au (-10.11, 0.02, 10.10); Au (-10.12, 2.00, 8.07); Au (-8.05, -0.01, -0.01); Au (-8.10, 0.01, 4.02); Au (-8.05, -0.01, 8.08); Au (-8.06, 2.02, -2.00); Au (-8.09, 2.03, 2.00); Au (-8.08, 1.99, 6.08); Au (-8.09, 2.03, 10.08); Au (-6.09, 0.02, -2.01); Au (-6.04, -0.02, 2.02); Au (-6.08, 0.02, 6.08); Au (-6.07, 0.01, 10.12); Au (-6.06, 2.01, 0.02); Au (-6.05, 2.03, 4.07); Au (-6.11, 2.01, 8.13); Au (-4.06, 0.04, 8.09); Au (-4.04, 2.04, 6.07); Au (-4.02, 2.04, 10.09); Au (-2.04, -0.02, 6.07); Au (-1.98, 0.00, 10.06); Au (-2.03, 2.00, 8.06); Au (0.01, 0.02, 8.12); Au (-0.03, 2.02, 6.09); Au (0.01, 2.01, 10.11); Au (2.03, -0.03, 6.11); Au (2.02, 0.01, 10.12); Au (2.02, 2.03, 8.09); Au (4.05, -0.02, 8.09); Au (4.01, 2.03, 6.02); Au (4.03, 2.03, 10.11); Au (6.03, -0.02, 6.06); Au (6.07, 0.01, 10.08); Au (6.09, 2.01, 8.07); Au (8.08, -0.02, 0.02); Au (8.13, -0.01, 4.00); Au (8.10, -0.02, 8.08); Au (8.10, 2.03, -2.01); Au (8.09, 2.01, 2.07); Au (8.11, 1.97, 6.04); Au (8.04, 2.00, 10.14); Au (10.12, -0.01, -2.06); Au (10.14, -0.00, 2.05); Au (10.12, 0.02, 6.10); Au (10.09, 0.00, 10.12); Au (10.12, 2.02, -0.01); Au (10.10, 2.00, 4.01); Au (10.12, 1.98, 8.07); Au (12.13, 0.00, 8.08); Au (12.11, 2.02, 6.08); Au (12.09, 2.01, 10.09); Au (14.14, 2.07, 8.06)

Relaxed (Å):
Au (-8.47, 1.29, 6.94); Au (-6.98, 1.51, 4.65); Au (-7.58, 2.26, 9.33); Au (-7.23, -0.90, 5.99); Au (-6.20, 0.17, 8.28); Au (-6.17, 2.74, 7.03); Au (-6.89, 0.31, 2.21); Au (-5.45, -0.99, 4.01); Au (-4.52, -0.98, 6.49); Au (-7.05, 2.20, 0.25); Au (-5.83, 2.83, 2.59); Au (-4.58, 2.87, 4.93); Au (-4.91, 2.27, 9.58); Au (-5.76, -0.19, -0.18); Au (-4.04, -0.29, 1.86); Au (-2.85, -0.22, 4.34); Au (-3.58, -0.02, 8.87); Au (-4.32, 2.06, 0.47); Au (-3.03, 2.12, 2.79); Au (-3.50, 3.03, 7.37); Au (-1.90, -0.61, 6.82); Au (-1.96, 2.27, 5.25); Au (-2.22, 2.29, 9.65); Au (-0.14, 0.23, 4.90); Au (-0.96, -0.17, 9.36); Au (-0.84, 3.35, 7.52); Au (0.70, -0.83, 7.32); Au (0.61, 2.92, 5.28); Au (0.51, 2.15, 9.53); Au (2.33, -0.88, 5.20); Au (1.68, -0.33, 9.85); Au (1.83, 3.62, 7.62); Au (3.35, -0.85, 7.73); Au (3.25, 3.21, 5.35); Au (3.17, 1.84, 9.11); Au (4.84, 1.27, 6.68); Au (4.37, -0.35, 10.25); Au (4.60, 3.77, 7.76); Au (4.00, -0.56, 3.11); Au (5.02, -1.22, 5.54); Au (6.03, -1.01, 8.08); Au (3.32, 1.41, 1.32); Au (2.03, 1.36, 3.65); Au (5.84, 3.89, 5.28); Au (5.85, 1.88, 9.39); Au (5.87, 0.66, 1.37); Au (6.74, -0.66, 3.48); Au (7.74, -1.03, 5.92); Au (7.04, -0.34, 10.54); Au (4.90, 2.04, 3.52); Au (7.19, 1.56, 4.98); Au (7.26, 3.05, 7.37); Au (8.69, -0.98, 8.44); Au (9.19, 1.20, 6.68); Au (8.51, 1.67, 9.36); Au (10.86, 0.57, 8.67)

Giraffe cut from copper chloride, Cu17Cl17:

Root-mean-square spreads of the atoms along three axes (Å): as cut 6.3 × 3.1 × 1.4, relaxed 3.1 × 2.6 × 1.7

Energy released: 15.9 eV, ±2%

Stool cut from calcium oxide, Ca19O19:

Root-mean-square spreads of the atoms along three axes (Å): as cut 3.7 × 3.2 × 3.2, relaxed 2.8 × 2.1 × 1.9

Energy released: 41.4 eV, ±2%